Computed electron affinities of radicals (isolated molecules, 298.15 K, ±0.5 kcal/mol):

| radical | anion | electron affinity (kcal/mol) |
| --- | --- | --- |
| [CH2]C(=O)Oc1ccc(N(C)C)o1 | [CH2-]C(=O)Oc1ccc(N(C)C)o1 | 50.1 |
| [CH2]C(=O)Oc1ccc(O)o1 | [CH2-]C(=O)Oc1ccc(O)o1 | 51.9 |
| CC(=O)Oc1ccc([O])o1 | CC(=O)Oc1ccc([O-])o1 | 45.0 |
| [CH2]C(=O)c1ccc(-c2ccccc2)o1 | [CH2-]C(=O)c1ccc(-c2ccccc2)o1 | 50.2 |
| [CH2]C(=O)c1ccc(C(=O)O)o1 | [CH2-]C(=O)c1ccc(C(=O)O)o1 | 58.1 |
| CC(=O)c1ccc(C([O])=O)o1 | CC(=O)c1ccc(C(=O)[O-])o1 | 93.7 |
| [CH2]C(=O)c1ccc(C(C)(C)C)o1 | [CH2-]C(=O)c1ccc(C(C)(C)C)o1 | 46.5 |
| [CH2]C(=O)c1ccc(C(C)=O)o1 | [CH2-]C(=O)c1ccc(C(C)=O)o1 | 56.3 |